**Geometry and vibrations (calculated, gas phase, Å, at the energy minimum)**

C#Cc1c[nH]c(O)n1, C5H4N2O

Vibrational wavenumbers, cm⁻¹: 142, 147, 296, 397, 399, 436, 498, 550, 553, 602, 663, 674, 729, 750, 751, 995, 1036, 1102, 1200, 1268, 1294, 1392, 1564, 1588, 1639, 2178, 3295, 3466, 3685, 3822
Zero-point energy: 222.0 kJ/mol
Entropy at 298.15 K (vibrations below 60 cm^-1 counted as 60): 341.2 J/(mol K)
Rotational constants (GHz): 6.767, 1.357, 1.130

12
C5H4N2O
C 1.78 -0.77 2.60
C 1.14 -0.50 1.61
C 0.39 -0.18 0.45
C 0.69 -0.49 -0.84
N -0.34 0.03 -1.60
C -1.19 0.62 -0.73
O -2.30 1.22 -1.19
N -0.82 0.53 0.51
H 2.34 -1.01 3.46
H 1.52 -1.02 -1.28
H -0.45 -0.00 -2.59
H -2.76 1.56 -0.42

C#Cc1nc(C(F)(F)F)c[nH]1, C6H3F3N2

Vibrational wavenumbers, cm⁻¹: 39, 101, 110, 182, 200, 343, 383, 406, 444, 528, 553, 581, 584, 633, 639, 694, 699, 741, 759, 808, 975, 1012, 1114, 1158, 1199, 1201, 1266, 1384, 1388, 1443, 1549, 1620, 2187, 3296, 3461, 3668
Zero-point energy: 223.4 kJ/mol
Entropy at 298.15 K (vibrations below 60 cm^-1 counted as 60): 399.8 J/(mol K)
Rotational constants (GHz): 2.883, 0.622, 0.562

14
C6H3F3N2
C -2.90 -0.06 -2.32
C -1.97 -0.00 -1.56
C -0.88 0.09 -0.66
N -0.01 -0.85 -0.37
C 0.83 -0.28 0.54
C 1.98 -1.04 1.12
F 2.85 -1.42 0.18
F 2.64 -0.27 2.00
F 1.58 -2.14 1.76
C 0.48 1.01 0.82
N -0.62 1.24 0.04
H -3.72 -0.12 -3.00
H 0.90 1.75 1.47
H -1.15 2.09 -0.02